Heats of reaction (calculated, gas phase, 298.15 K, ±3 kJ/mol)

reaction: reaction enthalpy (kJ/mol)
C=Cc1ccnc(C(C)(C)C)c1 + BrBr = CC(C)(C)c1cc(C(Br)CBr)ccn1: -106.1
C=Cc1ccnc(C(C)(C)C)c1 + O = CC(C)(C)c1cc(CCO)ccn1: -32.1
C=Cc1ccnc(C(C)(C)C)c1 + [H][H] = CCc1ccnc(C(C)(C)C)c1: -119.8
C=Cc1ccnc(C(C)(C)C)c1 + O[N+](=O)[O-] = C=Cc1cc([N+](=O)[O-])nc(C(C)(C)C)c1 + O: -125.3
C=Cc1ccnc(C(C)(C)C)c1 + C = C=C + Cc1ccnc(C(C)(C)C)c1: 26.9
C=Cc1ccnc(C(C)(C)C)c1 + ClCl = C=Cc1cc(C(C)(C)C)ncc1Cl + Cl: -118.5
C=Cc1ccnc(C(C)(C)C)c1 + Cl = CC(Cl)c1ccnc(C(C)(C)C)c1: -58.7
C=Cc1ccnc(C(C)(C)C)c1 + O = CC(O)c1ccnc(C(C)(C)C)c1: -41.4